Enthalpies of isomers, calculated (gas phase, 298.15 K)

C7H6N2 (±0.4 kcal/mol)

{"isomer": "C#Cc1ccc(N)cn1", "enthalpy_above_the_lowest_of_these_kcal_per_mol": 41.1}
{"isomer": "C#Cc1ccnc(C)n1", "enthalpy_above_the_lowest_of_these_kcal_per_mol": 41.1}
{"isomer": "C#Cc1cncc(N)c1", "enthalpy_above_the_lowest_of_these_kcal_per_mol": 40.6}
{"isomer": "[C-]#[N+]Cc1ccncc1", "enthalpy_above_the_lowest_of_these_kcal_per_mol": 34.3}
{"isomer": "C#Cc1ccnc(N)c1", "enthalpy_above_the_lowest_of_these_kcal_per_mol": 34.0}
{"isomer": "c1cc2c[nH]cc2cn1", "enthalpy_above_the_lowest_of_these_kcal_per_mol": 10.4}
{"isomer": "Cc1ccncc1C#N", "enthalpy_above_the_lowest_of_these_kcal_per_mol": 5.9}
{"isomer": "N#Cc1ccc(N)cc1", "enthalpy_above_the_lowest_of_these_kcal_per_mol": 0.0}

C12H24O (±0.6 kcal/mol)

{"isomer": "CCO[C@H]1CCCCCC[C@H]1CC", "enthalpy_above_the_lowest_of_these_kcal_per_mol": 19.6}
{"isomer": "CCO[C@H]1CCC[C@@H](C(C)C)CC1", "enthalpy_above_the_lowest_of_these_kcal_per_mol": 14.1}
{"isomer": "COC[C@@H]1CC[C@@H](C(C)(C)C)CC1", "enthalpy_above_the_lowest_of_these_kcal_per_mol": 10.6}
{"isomer": "CC(C)(C)[C@H]1CO[C@H](C(C)(C)C)C1", "enthalpy_above_the_lowest_of_these_kcal_per_mol": 5.5}
{"isomer": "CC(C)[C@H]1CCC[C@@H](C(C)(C)C)O1", "enthalpy_above_the_lowest_of_these_kcal_per_mol": 0.6}
{"isomer": "CC(C)(C)[C@@H]1CC[C@@](C)(CO)CC1", "enthalpy_above_the_lowest_of_these_kcal_per_mol": 0.0}

C9H17NO2Si (±0.2 kcal/mol)

{"isomer": "C=C[C@H](N/C=C\\[Si](C)(C)C)C(=O)O", "enthalpy_above_the_lowest_of_these_kcal_per_mol": 1.9}
{"isomer": "C=C[C@H](N/C=C/[Si](C)(C)C)C(=O)O", "enthalpy_above_the_lowest_of_these_kcal_per_mol": 0.0}

C14H15NO4S2 (±0.9 kcal/mol)

{"isomer": "CS(=O)(=O)[C@H](CSc1ccccc1)C(=O)Nc1ccco1", "enthalpy_above_the_lowest_of_these_kcal_per_mol": 2.5}
{"isomer": "CS(=O)(=O)c1cc(OC(=O)[C@H]2CCCCS2)ccc1C#N", "enthalpy_above_the_lowest_of_these_kcal_per_mol": 0.0}

C9H13NO3 (±0.2 kcal/mol)

{"isomer": "CC(C)[C@H]1C(=O)NC(=O)[C@H]1[C@H]1CO1", "enthalpy_above_the_lowest_of_these_kcal_per_mol": 3.4}
{"isomer": "CC(C)[C@H]1C(=O)NC(=O)[C@H]1[C@@H]1CO1", "enthalpy_above_the_lowest_of_these_kcal_per_mol": 2.3}
{"isomer": "CC(C)[C@H]1C(=O)NC(=O)[C@@H]1[C@H]1CO1", "enthalpy_above_the_lowest_of_these_kcal_per_mol": 0.0}
{"isomer": "CC(C)[C@H]1C(=O)NC(=O)[C@@H]1[C@@H]1CO1", "enthalpy_above_the_lowest_of_these_kcal_per_mol": 0.0}

C8H9ClO2 (±0.5 kcal/mol)

{"isomer": "COOCc1ccc(Cl)cc1", "enthalpy_above_the_lowest_of_these_kcal_per_mol": 59.2}
{"isomer": "C=C/C=C(/C(=O)CCl)[C@H]1CO1", "enthalpy_above_the_lowest_of_these_kcal_per_mol": 46.6}
{"isomer": "C=C/C=C(\\CCl)C(=O)C(C)=O", "enthalpy_above_the_lowest_of_these_kcal_per_mol": 19.3}
{"isomer": "ClCOCOc1ccccc1", "enthalpy_above_the_lowest_of_these_kcal_per_mol": 5.3}
{"isomer": "OCOCc1ccc(Cl)cc1", "enthalpy_above_the_lowest_of_these_kcal_per_mol": 0.0}

C3H4O2S (±0.16 kcal/mol)

{"isomer": "O=C(O)/C=C/S", "enthalpy_above_the_lowest_of_these_kcal_per_mol": 1.6}
{"isomer": "O=C(O)/C=C\\S", "enthalpy_above_the_lowest_of_these_kcal_per_mol": 0.0}

C13H15N3O2S (±0.8 kcal/mol)

{"isomer": "C=C[C@]1(C#Cc2nnns2)CCC[C@H](C(C)=O)[C@H]1O", "enthalpy_above_the_lowest_of_these_kcal_per_mol": 95.4}
{"isomer": "ON[C@H]1CCC[C@@H](Oc2cc3ccccc3nn2)S1", "enthalpy_above_the_lowest_of_these_kcal_per_mol": 74.0}
{"isomer": "C#C[C@H]1C[C@H](/C=N/c2[nH]ccc2OC)[C@@H](C(N)=O)S1", "enthalpy_above_the_lowest_of_these_kcal_per_mol": 70.4}
{"isomer": "CS(=O)(=O)c1nncc2cccc(NCC3CC3)c12", "enthalpy_above_the_lowest_of_these_kcal_per_mol": 69.3}
{"isomer": "CC(=O)NC(=O)c1ccc2c(c1)[C@H](NC[C@@H]1CS1)N2", "enthalpy_above_the_lowest_of_these_kcal_per_mol": 42.9}
{"isomer": "C=Cc1ccnc(S(=O)(=O)Nc2cc[nH]c2CC)c1", "enthalpy_above_the_lowest_of_these_kcal_per_mol": 41.1}
{"isomer": "CS(=O)(=O)c1cccc(CCCc2cnccn2)n1", "enthalpy_above_the_lowest_of_these_kcal_per_mol": 31.2}
{"isomer": "CN(C)c1cccc(S(=O)(=O)Nc2ccccn2)c1", "enthalpy_above_the_lowest_of_these_kcal_per_mol": 31.0}
{"isomer": "O=S(=O)(Nc1cnc2ccccc2c1)[C@H]1CCNC1", "enthalpy_above_the_lowest_of_these_kcal_per_mol": 24.7}
{"isomer": "O=S(=O)(Nc1cncc2ccccc12)[C@H]1CCCN1", "enthalpy_above_the_lowest_of_these_kcal_per_mol": 23.9}
{"isomer": "C[C@H](CS(=O)(=O)Nc1ccccc1)c1ncccn1", "enthalpy_above_the_lowest_of_these_kcal_per_mol": 18.9}
{"isomer": "CC(C)(C)c1nccc(Sc2cc(C(=O)O)c[nH]2)n1", "enthalpy_above_the_lowest_of_these_kcal_per_mol": 0.0}